**Enthalpies of homolysis (computed, isolated molecules, 298.15 K, ±0.5 kcal/mol)**

COC(=O)C1(C(C)=O)CCc2ccnnc2C1:

bond,radicals formed,enthalpy of homolysis (kcal/mol)
C-C,COC(=O)[C]1CCc2ccnnc2C1 + C[C]=O (acetyl radical),72.5
C-C,CO[C]=O + CC(=O)[C]1CCc2ccnnc2C1,80.8
C-C,COC(=O)C1([C]=O)CCc2ccnnc2C1 + [CH3] (methyl radical),85.7
C-H,COC(=O)C1(C(C)=O)C[CH]c2ccnnc2C1 + [H] (hydrogen atom),85.7
C-O,[CH3] (methyl radical) + CC(=O)C1(C([O])=O)CCc2ccnnc2C1,88.4
C-H,COC(=O)C1(C(C)=O)[CH]c2nnccc2CC1 + [H] (hydrogen atom),88.8
C-H,[CH2]C(=O)C1(C(=O)OC)CCc2ccnnc2C1 + [H] (hydrogen atom),96.0
C-H,COC(=O)C1(C(C)=O)[CH]Cc2ccnnc2C1 + [H] (hydrogen atom),99.3
C-O,C[O] (methoxy radical) + CC(=O)C1([C]=O)CCc2ccnnc2C1,99.5
C-H,[CH2]OC(=O)C1(C(C)=O)CCc2ccnnc2C1 + [H] (hydrogen atom),99.8
C-H,COC(=O)C1(C(C)=O)CCc2c[c]nnc2C1 + [H] (hydrogen atom),109.1
C-H,COC(=O)C1(C(C)=O)CCc2[c]cnnc2C1 + [H] (hydrogen atom),111.1

CC(=O)NCNC(=O)OCF:

bond,radicals formed,enthalpy of homolysis (kcal/mol)
C-C,[CH3] (methyl radical) + O=[C]NCNC(=O)OCF,90.0
C-H,CC(=O)N[CH]NC(=O)OCF + [H] (hydrogen atom),94.1
C-N,CC([NH])=O + [CH2]NC(=O)OCF,94.1
C-N,[CH2]NC(C)=O + [NH]C(=O)OCF,95.5
C-O,CC(=O)NCNC([O])=O + [CH2]F,95.6
C-O,CC(=O)NCN[C]=O + [O]CF,95.7
C-H,[CH2]C(=O)NCNC(=O)OCF + [H] (hydrogen atom),98.4
C-N,C[C]=O (acetyl radical) + [NH]CNC(=O)OCF,99.1
C-H,CC(=O)NCNC(=O)O[CH]F + [H] (hydrogen atom),102.2
C-N,CC(=O)NC[NH] + O=[C]OCF,105.3
N-H,CC(=O)[N]CNC(=O)OCF + [H] (hydrogen atom),110.4
N-H,CC(=O)NC[N]C(=O)OCF + [H] (hydrogen atom),112.3
C-F,[CH2]OC(=O)NCNC(C)=O + [F] (fluorine atom),115.8

CC(C)c1nc(CN)co1:

bond,radicals formed,enthalpy of homolysis (kcal/mol)
C-N,[CH2]c1coc(C(C)C)n1 + [NH2] (amino radical),74.8
C-C,[CH3] (methyl radical) + C[CH]c1nc(CN)co1,76.4
C-H,CC(C)c1nc([CH]N)co1 + [H] (hydrogen atom),82.9
C-H,C[C](C)c1nc(CN)co1 + [H] (hydrogen atom),84.5
N-H,CC(C)c1nc(C[NH])co1 + [H] (hydrogen atom),100.9
C-H,[CH2]C(C)c1nc(CN)co1 + [H] (hydrogen atom),102.6
C-C,CC(C)c1n[c]co1 + [CH2]N,103.6
C-C,C[CH]C (isopropyl radical) + NCc1co[c]n1,110.9
C-H,CC(C)c1nc(CN)[c]o1 + [H] (hydrogen atom),121.1